Computed geometry (gas phase, Å, at the energy minimum)

14
C5H4ClN3O
C 0.9180 -1.1477 0.0803
C 0.3157 0.0595 -0.2501
N 0.2920 2.1043 -1.4943
C 0.9732 0.9675 -1.2489
O 2.0308 0.6656 -1.7694
H 0.6699 2.7617 -2.1496
H -2.3250 -0.0991 1.6400
H 1.8527 -1.4333 -0.3785
N -0.8416 0.4427 0.3000
Cl -1.5213 -2.6354 2.6459
C -1.3905 -0.3842 1.1788
H -0.5736 2.2784 -1.0174
N 0.3695 -1.9860 0.9650
C -0.7698 -1.5941 1.4982

Structure: NC(=O)c1cnc(Cl)cn1

16
C5H6N4O
C -0.7699 0.8046 -1.4690
C -1.3482 0.5664 -0.2058
C 0.6001 -0.3574 0.5040
N 0.4871 0.4557 -1.7333
N -0.6698 -0.0108 0.7666
H 1.2186 -1.6075 3.5142
H -1.0630 1.3708 -3.3748
C 1.4045 -1.0106 1.5806
N 0.7429 -1.1744 2.7462
C 1.1654 -0.1215 -0.7393
H -2.4676 1.4167 -2.4187
H -2.3718 0.8553 -0.0019
H -0.2093 -0.8683 2.8230
N -1.4656 1.4487 -2.4570
H 2.1882 -0.4125 -0.9287
O 2.5584 -1.3555 1.3939

Structure: NC(=O)c1cnc(N)cn1

15
C5H5N3O2
H 2.5365 0.1505 1.1434
C 1.3034 -1.4321 0.7643
H 3.1525 -1.4217 1.6028
C -0.3168 1.6420 -0.3394
N 0.5900 0.8302 0.1728
N 2.4347 -0.8455 1.2071
H -0.1093 2.7020 -0.3710
O -2.4171 1.9995 -1.3480
H -1.1178 -2.0205 -0.2620
C -0.9045 -0.9627 -0.2933
H -3.1788 1.4796 -1.6301
N -1.8293 -0.1474 -0.8146
C 0.2975 -0.4798 0.1961
O 1.0875 -2.6303 0.8063
C -1.5285 1.1363 -0.8342

Structure: NC(=O)c1cnc(O)cn1

18
C6H6F3N3
C 1.6934 -0.0213 0.0322
F 1.8309 -1.7991 2.9744
N -0.1566 -0.4280 1.4786
F 1.7644 0.2964 3.4512
C -1.2750 0.3061 -2.0456
H 2.7602 0.0568 -0.1151
H -2.0015 -0.2870 0.5602
N -2.6465 0.6314 -1.6774
C -0.9333 -0.2142 0.4225
N 0.9104 0.1981 -1.0263
C 2.0221 -0.5774 2.4786
H -2.7154 1.5950 -1.3783
F 3.3194 -0.4661 2.1703
H -0.7790 1.0451 -2.6800
C -0.4043 0.0974 -0.8358
C 1.1551 -0.3306 1.2711
H -3.2572 0.5278 -2.4744
H -1.2872 -0.6304 -2.6061

Structure: NCc1cnc(C(F)(F)F)cn1

19
C6H8N4O
H -3.1952 1.4788 -0.7154
H -1.6245 1.3235 -2.5013
C 2.1020 -0.8081 1.8894
C -0.8334 0.1254 -0.9201
H -1.9968 -0.3868 -2.6153
H -0.3071 -1.9635 1.5201
C 0.3676 0.8306 -0.8673
N 1.3207 0.5503 0.0204
N -1.0820 -0.8752 -0.0671
H 0.5614 1.6423 -1.5565
O 1.9142 -1.7088 2.6871
N 3.2185 -0.0550 1.8318
C -0.1330 -1.1591 0.8203
N -3.2286 0.6811 -1.3371
H 3.9553 -0.2317 2.4875
H 3.2892 0.6726 1.1444
C 1.0652 -0.4491 0.8644
H -3.4786 -0.1164 -0.7656
C -1.9148 0.4491 -1.9197

Structure: NCc1cnc(C(N)=O)cn1